Vibrations, computed (gas phase, harmonic)

c1cc(CCC[C@H]2CCC[C@H]3SCC[C@@]34NCN[C@H]24)on1, C16H25N3OS:

Frequencies (harmonic, cm-1): 12, 24, 32, 49, 85, 100, 115, 152, 154, 173, 196, 216, 218, 237, 251, 292, 297, 336, 349, 395, 430, 457, 471, 484, 545, 568, 598, 633, 639, 643, 686, 695, 710, 755, 776, 794, 806, 807, 830, 838, 851, 872, 904, 908, 910, 924, 935, 948, 962, 982, 988, 998, 1010, 1017, 1018, 1028, 1048, 1058, 1068, 1076, 1105, 1108, 1119, 1136, 1144, 1169, 1178, 1192, 1205, 1212, 1215, 1226, 1248, 1257, 1272, 1274, 1278, 1283, 1303, 1311, 1317, 1324, 1338, 1353, 1357, 1359, 1366, 1377, 1380, 1386, 1388, 1412, 1414, 1426, 1452, 1475, 1480, 1483, 1493, 1495, 1499, 1508, 1514, 1517, 1521, 1532, 1644, 2992, 3008, 3017, 3034, 3040, 3043, 3046, 3049, 3050, 3051, 3069, 3071, 3077, 3085, 3087, 3091, 3093, 3095, 3100, 3103, 3145, 3251, 3283, 3486, 3519
Zero-point energy: 1060 kJ/mol
Entropy at 298.15 K (vibrations below 60 cm^-1 counted as 60): 590.3 J/(mol K)
Rotational constants (GHz): 0.635, 0.138, 0.129

FC[C@H](Cl)Br, C2H3BrClF:

Frequencies (harmonic, cm-1): 130, 191, 221, 319, 406, 687, 747, 1018, 1067, 1122, 1194, 1255, 1323, 1418, 1504, 3074, 3138, 3161
Zero-point energy: 131 kJ/mol
Entropy at 298.15 K (vibrations below 60 cm^-1 counted as 60): 334.2 J/(mol K)
Rotational constants (GHz): 3.620, 1.445, 1.066

CS(=O)(=O)COC(=O)CC(F)(F)F, C5H7F3O4S:

Frequencies (harmonic, cm-1): 20, 34, 44, 82, 105, 150, 196, 229, 251, 271, 298, 342, 346, 356, 435, 479, 524, 534, 541, 602, 669, 698, 744, 768, 871, 905, 944, 969, 984, 1006, 1075, 1147, 1157, 1186, 1247, 1284, 1303, 1323, 1342, 1358, 1390, 1433, 1458, 1459, 1463, 1470, 1824, 3066, 3089, 3090, 3149, 3167, 3178, 3196
Zero-point energy: 354 kJ/mol
Entropy at 298.15 K (vibrations below 60 cm^-1 counted as 60): 483.6 J/(mol K)
Rotational constants (GHz): 1.876, 0.313, 0.307

CCO[C@H]1[C@H]2CC[C@H](C)[C@@]2(C(C)=O)N1C, C12H21NO2:

Frequencies (harmonic, cm-1): 31, 59, 82, 97, 112, 121, 125, 173, 190, 198, 229, 242, 251, 278, 289, 304, 334, 352, 393, 424, 465, 544, 565, 580, 600, 672, 698, 780, 814, 831, 860, 895, 922, 931, 954, 967, 972, 994, 1011, 1036, 1054, 1075, 1100, 1105, 1111, 1146, 1160, 1172, 1182, 1187, 1193, 1215, 1230, 1234, 1249, 1288, 1307, 1320, 1333, 1336, 1345, 1354, 1370, 1375, 1388, 1408, 1416, 1443, 1454, 1481, 1484, 1486, 1492, 1499, 1503, 1509, 1510, 1513, 1518, 1532, 1754, 2949, 2963, 2986, 3037, 3038, 3048, 3049, 3052, 3058, 3064, 3082, 3110, 3111, 3116, 3123, 3124, 3129, 3132, 3136, 3144, 3150
Zero-point energy: 836 kJ/mol
Entropy at 298.15 K (vibrations below 60 cm^-1 counted as 60): 530.3 J/(mol K)
Rotational constants (GHz): 0.984, 0.450, 0.372

N#CCCBc1ccco1, C7H8BNO:

Frequencies (harmonic, cm-1): 49, 50, 112, 144, 193, 254, 266, 375, 454, 529, 592, 647, 657, 702, 785, 833, 860, 874, 901, 912, 924, 924, 957, 1038, 1061, 1098, 1152, 1183, 1192, 1228, 1239, 1311, 1358, 1366, 1423, 1433, 1484, 1494, 1598, 2295, 2616, 3007, 3059, 3069, 3121, 3257, 3266, 3284
Zero-point energy: 363 kJ/mol
Entropy at 298.15 K (vibrations below 60 cm^-1 counted as 60): 403.6 J/(mol K)
Rotational constants (GHz): 2.377, 0.955, 0.782

C=CC[C@H](CC)N=O, C6H11NO:

Frequencies (harmonic, cm-1): 41, 62, 84, 93, 193, 233, 249, 345, 400, 420, 458, 559, 672, 766, 857, 915, 940, 942, 973, 1020, 1038, 1065, 1096, 1134, 1198, 1249, 1280, 1312, 1326, 1340, 1366, 1390, 1423, 1459, 1488, 1492, 1509, 1513, 1587, 1695, 3033, 3038, 3041, 3046, 3088, 3091, 3118, 3124, 3142, 3150, 3238
Zero-point energy: 426 kJ/mol
Entropy at 298.15 K (vibrations below 60 cm^-1 counted as 60): 406.9 J/(mol K)
Rotational constants (GHz): 2.957, 1.271, 0.961